A distorted molecule, calculated positions (Å) and forces (eV/Å, ±0.009). Atoms in the order of the SMILES, hydrogens last

# O/C(=C\c1cccs1)CBr

Energy above the relaxed shape: 0.390 eV

atom,x (Å),y (Å),z (Å),Fx (eV/Å),Fy (eV/Å),Fz (eV/Å)
O1,0.496,-1.134,1.734,-0.806,-0.981,1.044
C2,-0.256,-1.446,0.619,0.829,-2.180,3.342
C3,-0.406,-0.633,-0.359,0.623,4.107,-2.625
C4,0.161,0.755,-0.442,-0.249,-1.069,1.138
C5,-0.059,1.650,-1.447,0.695,-0.257,0.675
C6,0.587,2.885,-1.228,-0.865,0.648,-2.130
C7,1.250,2.921,-0.065,0.599,1.386,0.312
S8,1.138,1.524,0.802,-0.521,-2.102,0.524
C9,-0.759,-2.817,0.576,-0.279,-1.240,-0.362
Br10,-1.895,-3.248,2.124,0.057,0.107,0.037
H11,0.190,-1.714,2.505,0.511,1.159,-1.648
H12,-0.925,-0.933,-1.252,-0.215,-0.184,-0.044
H13,-0.589,1.355,-2.305,-0.660,-0.015,-1.012
H14,0.531,3.681,-1.980,0.159,-0.206,0.601
H15,1.790,3.736,0.366,0.211,0.345,-0.020
H16,0.030,-3.582,0.615,-0.200,0.410,0.037
H17,-1.387,-2.995,-0.296,0.112,0.073,0.132